## Computed bonds broken and formed (isolated molecules, 298.15 K, bond dissociation enthalpies in kJ/mol, ±1.8 kJ/mol)

O=NOCO + CCl (chloromethane) -> CO (methanol) + O=NOCCl; broken O-C in O=NOCO 407.6, C-Cl in CCl (chloromethane) 349.7; formed O-C in CO (methanol) 384.1, C-Cl in O=NOCCl 340.4; ΔH 757.3 - 724.5 = 32.8 kJ/mol